Bond lengths and angles (calculated, gas phase, atoms numbered as in the SMILES, hydrogens last)

**CS(=O)(=O)C1(COc2ccccn2)CC1**

| bond | length (Å) |
| --- | --- |
| C1-S2 | 1.765 |
| S2=O3 | 1.435 |
| S2=O4 | 1.436 |
| S2-C5 | 1.767 |
| C5-C6 | 1.503 |
| C6-O7 | 1.433 |
| O7-C8 | 1.352 |
| C8:C9 | 1.402 |
| C9:C10 | 1.378 |
| C10:C11 | 1.398 |
| C11:C12 | 1.380 |
| C12:N13 | 1.345 |
| C5-C14 | 1.506 |
| C14-C15 | 1.495 |
| C15-C5 | 1.510 |
| N13:C8 | 1.319 |

| angle | value (degrees) |
| --- | --- |
| C1-S2-O3 | 108.1 |
| C1-S2-O4 | 107.4 |
| C1-S2-C5 | 104.8 |
| O3-S2-O4 | 120.0 |
| O3-S2-C5 | 107.9 |
| O4-S2-C5 | 107.7 |
| S2-C5-C6 | 115.8 |
| S2-C5-C14 | 116.7 |
| S2-C5-C15 | 113.8 |
| C6-C5-C14 | 121.2 |
| C6-C5-C15 | 117.5 |
| C14-C5-C15 | 59.4 |
| C5-C6-O7 | 112.7 |
| C6-O7-C8 | 118.5 |

**O=C[C@H]1C[N@]1Cc1ccccc1**

| bond | length (Å) |
| --- | --- |
| O1=C2 | 1.206 |
| C2-C3 | 1.482 |
| C3-C4 | 1.495 |
| C4-N5 | 1.446 |
| N5-C6 | 1.462 |
| C6-C7 | 1.504 |
| C7:C8 | 1.396 |
| C8:C9 | 1.388 |
| C9:C10 | 1.393 |
| C10:C11 | 1.388 |
| C11:C12 | 1.392 |
| N5-C3 | 1.464 |
| C12:C7 | 1.391 |

| angle | value (degrees) |
| --- | --- |
| O1-C2-C3 | 123.9 |
| C2-C3-C4 | 118.8 |
| C2-C3-N5 | 115.0 |
| C4-C3-N5 | 58.5 |
| C3-C4-N5 | 59.7 |
| C4-N5-C6 | 115.2 |
| C4-N5-C3 | 61.8 |
| C6-N5-C3 | 113.8 |
| N5-C6-C7 | 110.9 |
| C6-C7-C8 | 120.3 |
| C6-C7-C12 | 120.6 |
| C8-C7-C12 | 119.1 |
| C7-C8-C9 | 120.4 |
| C8-C9-C10 | 120.2 |

**O=C[C@H]1C[N@@]1Cc1ccccc1**

| bond | length (Å) |
| --- | --- |
| O1=C2 | 1.211 |
| C2-C3 | 1.486 |
| C3-C4 | 1.492 |
| C4-N5 | 1.443 |
| N5-C6 | 1.465 |
| C6-C7 | 1.504 |
| C7:C8 | 1.392 |
| C8:C9 | 1.393 |
| C9:C10 | 1.389 |
| C10:C11 | 1.393 |
| C11:C12 | 1.388 |
| N5-C3 | 1.479 |
| C12:C7 | 1.396 |

| angle | value (degrees) |
| --- | --- |
| O1-C2-C3 | 124.5 |
| C2-C3-C4 | 118.5 |
| C2-C3-N5 | 120.7 |
| C4-C3-N5 | 58.1 |
| C3-C4-N5 | 60.5 |
| C4-N5-C6 | 117.0 |
| C4-N5-C3 | 61.4 |
| C6-N5-C3 | 117.5 |
| N5-C6-C7 | 110.2 |
| C6-C7-C8 | 120.5 |
| C6-C7-C12 | 120.4 |
| C8-C7-C12 | 119.1 |
| C7-C8-C9 | 120.6 |
| C8-C9-C10 | 120.0 |

**C#CC/C=C/P(=O)(O)O**

| bond | length (Å) |
| --- | --- |
| C1#C2 | 1.205 |
| C2-C3 | 1.459 |
| C3-C4 | 1.503 |
| C4=C5 | 1.333 |
| C5-P6 | 1.768 |
| P6=O7 | 1.461 |
| P6-O8 | 1.583 |
| P6-O9 | 1.597 |

| angle | value (degrees) |
| --- | --- |
| C1-C2-C3 | 178.9 |
| C2-C3-C4 | 114.4 |
| C3-C4-C5 | 125.3 |
| C4-C5-P6 | 119.2 |
| C5-P6-O7 | 115.6 |
| C5-P6-O8 | 101.2 |
| C5-P6-O9 | 106.3 |
| O7-P6-O8 | 117.4 |
| O7-P6-O9 | 113.0 |
| O8-P6-O9 | 101.6 |

**C#CC/C=C\P(=O)(O)O**

| bond | length (Å) |
| --- | --- |
| C1#C2 | 1.207 |
| C2-C3 | 1.465 |
| C3-C4 | 1.514 |
| C4=C5 | 1.336 |
| C5-P6 | 1.783 |
| P6=O7 | 1.461 |
| P6-O8 | 1.585 |
| P6-O9 | 1.582 |

| angle | value (degrees) |
| --- | --- |
| C1-C2-C3 | 178.3 |
| C2-C3-C4 | 111.5 |
| C3-C4-C5 | 124.5 |
| C4-C5-P6 | 122.7 |
| C5-P6-O7 | 115.2 |
| C5-P6-O8 | 105.5 |
| C5-P6-O9 | 102.2 |
| O7-P6-O8 | 115.0 |
| O7-P6-O9 | 115.9 |
| O8-P6-O9 | 101.2 |

**C=C[C@H]1Cc2cc3c(cc2O1)C[C@H](SC)CC3**

| bond | length (Å) |
| --- | --- |
| C1=C2 | 1.331 |
| C2-C3 | 1.487 |
| C3-C4 | 1.541 |
| C4-C5 | 1.503 |
| C5:C6 | 1.380 |
| C6:C7 | 1.403 |
| C7:C8 | 1.399 |
| C8:C9 | 1.402 |
| C9:C10 | 1.378 |
| C10-O11 | 1.365 |
| C8-C12 | 1.512 |
| C12-C13 | 1.522 |
| C13-S14 | 1.811 |
| S14-C15 | 1.800 |
| C13-C16 | 1.521 |
| C16-C17 | 1.523 |
| O11-C3 | 1.452 |
| C10:C5 | 1.390 |
| C17-C7 | 1.510 |

| angle | value (degrees) |
| --- | --- |
| C1-C2-C3 | 123.5 |
| C2-C3-C4 | 114.7 |
| C2-C3-O11 | 108.9 |
| C4-C3-O11 | 105.7 |
| C3-C4-C5 | 101.2 |
| C4-C5-C6 | 133.0 |
| C4-C5-C10 | 107.5 |
| C6-C5-C10 | 119.4 |
| C5-C6-C7 | 120.1 |
| C6-C7-C8 | 119.5 |
| C6-C7-C17 | 119.2 |
| C8-C7-C17 | 121.3 |
| C7-C8-C9 | 120.4 |
| C7-C8-C12 | 121.5 |